A distorted molecule: calculated positions (Å), displacements from the relaxed shape (Å), forces (eV/Å, ±0.009) and work on the way back, half of force times distance (eV); atoms in the order of the SMILES, hydrogens last

NC[C@H]1NC(=O)[C@@H]1C1CC1

22
positions, displacements, forces, work
N 3.00 0.86 1.44 0.06 0.01 0.03 -1.50 -1.57 -0.80 0.06
C 2.28 0.25 0.19 0.00 -0.06 -0.03 0.78 2.53 -0.62 0.07
C 0.77 0.14 0.40 -0.03 -0.03 -0.10 1.38 0.76 4.02 0.23
N 0.11 1.48 0.74 -0.01 0.04 0.00 0.18 -2.32 -1.30 0.05
C -0.74 1.37 -0.37 -0.05 0.00 -0.01 4.98 -2.44 3.25 0.14
O -1.46 2.16 -0.75 0.05 0.04 0.07 -4.82 3.81 -3.00 0.15
C -0.14 -0.01 -0.76 -0.01 0.01 -0.03 -1.65 -1.73 -0.25 0.00
C -1.11 -1.24 -0.73 -0.01 -0.08 -0.02 0.46 3.27 1.17 0.14
C -2.47 -1.06 -1.24 0.01 -0.07 0.03 -1.53 3.11 -1.92 0.15
C -2.34 -1.08 0.21 -0.06 0.04 0.00 0.95 -2.43 0.82 0.08
H 2.99 0.15 2.22 0.01 0.01 0.08 0.31 0.96 -1.28 0.04
H 3.95 1.05 1.14 0.06 -0.05 -0.06 -0.01 -0.23 0.38 0.01
H 2.47 1.04 -0.68 0.06 0.02 -0.09 -0.35 -1.59 1.73 0.10
H 2.73 -0.69 -0.13 0.06 -0.03 -0.02 -0.17 -0.06 0.09 0.01
H 0.60 -0.56 1.31 -0.01 0.00 0.02 0.02 0.69 -1.66 0.02
H 0.35 2.28 1.32 -0.01 0.08 -0.03 0.10 -0.33 -0.20 0.01
H 0.39 -0.01 -1.70 -0.03 -0.03 -0.02 0.22 0.33 -0.58 0.00
H -0.64 -2.16 -0.89 0.00 -0.03 -0.04 0.37 -1.06 0.26 -0.01
H -2.93 -1.87 -1.74 -0.02 -0.05 0.07 -0.48 -0.64 -0.38 -0.01
H -2.75 -0.02 -1.67 -0.02 -0.02 -0.03 0.63 -1.90 0.53 0.00
H -2.58 -2.03 0.69 0.01 0.02 0.01 -0.18 0.46 -0.05 0.00
H -2.52 -0.23 0.86 -0.09 0.01 0.05 0.32 0.39 -0.23 0.02

Sum of the work: 1.25 eV. Energy above the relaxed shape: 1.29 eV